**Acidities, calculated (isolated molecules, 298.15 K, from a machine-learned potential, ±1.9 kJ/mol)**

CC(=O)SCS(C)(=O)=O

| ion formed | atom | deprotonation enthalpy (kJ/mol) |
| --- | --- | --- |
| [CH2-]C(=O)SCS(C)(=O)=O | C | 1440.1 |
| CC(=O)S[CH-]S(C)(=O)=O | C | 1464.4 |
| [CH2-]S(=O)(=O)CSC(C)=O | C | 1510.3 |

ONc1cnoc1

| ion formed | atom | deprotonation enthalpy (kJ/mol) |
| --- | --- | --- |
| O[N-]c1cnoc1 | N | 1504.2 |
| [O-]Nc1cnoc1 | O | 1517.0 |

N#CC(N)CN

| ion formed | atom | deprotonation enthalpy (kJ/mol) |
| --- | --- | --- |
| N#C[C-](N)CN | C | 1558.5 |
| N#CC([NH-])CN | N | 1565.0 |
| N#CC(N)C[NH-] | N | 1586.4 |

CS(=O)(=O)CCOO

| ion formed | atom | deprotonation enthalpy (kJ/mol) |
| --- | --- | --- |
| CS(=O)(=O)CCO[O-] | O | 1465.5 |
| CS(=O)(=O)[CH-]COO | C | 1482.8 |
| [CH2-]S(=O)(=O)CCOO | C | 1491.5 |

COCC(=O)OOC

| ion formed | atom | deprotonation enthalpy (kJ/mol) |
| --- | --- | --- |
| CO[CH-]C(=O)OOC | C | 1519.5 |

CC(=N)OCNC(C)=O

| ion formed | atom | deprotonation enthalpy (kJ/mol) |
| --- | --- | --- |
| CC(=N)OC[N-]C(C)=O | N | 1479.4 |
| [CH2-]C(=O)NCOC(C)=N | C | 1555.8 |

CC(Br)CC(N)=O

| ion formed | atom | deprotonation enthalpy (kJ/mol) |
| --- | --- | --- |
| CC(Br)CC([NH-])=O | N | 1471.8 |

NPCc1cccs1

| ion formed | atom | deprotonation enthalpy (kJ/mol) |
| --- | --- | --- |
| [NH-]PCc1cccs1 | N | 1541.4 |